# Effects of one substituent, computed (isolated molecules, 298.15 K, from a machine-learned potential, ±0.03 eV)

## Bond dissociation enthalpy

substituent: molecule; product; bond dissociation enthalpy (eV)
- nitro: O=[N+]([O-])CSCS; O=[N+]([O-])C[S] + [CH2]S; 3.039
- formyl: O=CCSCS; O=CC[S] + [CH2]S; 2.989
- bromo: SCSCBr; [CH2]S + [S]CBr; 3.024
- aminomethyl: NCCSCS; NCC[S] + [CH2]S; 2.924
- isopropyl: CC(C)CSCS; CC(C)C[S] + [CH2]S; 2.921

## Proton affinity

substituent: molecule; product; proton affinity (eV)
- isopropyl: CC(C)c1cccc(C(=O)OCCO)c1; CC(C)c1cccc(C(=[OH+])OCCO)c1; 9.305
- phenyl: O=C(OCCO)c1cccc(-c2ccccc2)c1; OCCOC(=[OH+])c1cccc(-c2ccccc2)c1; 8.986
- hydroxymethyl: O=C(OCCO)c1cccc(CO)c1; OCCOC(=[OH+])c1cccc(CO)c1; 9.068
- cyano: N#Cc1cccc(C(=O)OCCO)c1; N#Cc1cccc(C(=[OH+])OCCO)c1; 8.929
- carbamoyl: NC(=O)c1cccc(C(=O)OCCO)c1; NC(=O)c1cccc(C(=[OH+])OCCO)c1; 9.175

- acetoxy: CC(=O)NCN(C)C(=O)COC(C)=O; CC(=O)NCN(C)C(=[OH+])COC(C)=O; 9.779
- acetamido: CC(=O)NCC(=O)N(C)CNC(C)=O; CC(=O)NCC(=[OH+])N(C)CNC(C)=O; 9.895
- vinyl: C=CCC(=O)N(C)CNC(C)=O; C=CCC(=[OH+])N(C)CNC(C)=O; 9.840
- isopropyl: CC(=O)NCN(C)C(=O)CC(C)C; CC(=O)NCN(C)C(=[OH+])CC(C)C; 9.896
- nitro: CC(=O)NCN(C)C(=O)C[N+](=O)[O-]; CC(=O)NCN(C)C(=[OH+])C[N+](=O)[O-]; 9.504